# Computed conformers (isolated molecules, atoms numbered as in the SMILES, hydrogens last, machine-learned potential, ±0.4 kJ/mol)

## C[C@H]1CCCN[C@H]2[C@H]1[C@@H](CN)[C@@H](CC(=O)c1cncs1)N[C@H]2F

{"conformer": "1", "shape": "C8-C9-C10-N11 167°; C9-C10-N11-H40 59°; C9-C12-C13-C14 -175°; C12-C13-C14-O15 0°; C13-C14-C16-C17 0°; N6 on C7 equatorial; C2 on C8 equatorial; C10 on C9 equatorial; C13 on C12 axial; F23 on C22 axial; hydrogen bond N21-H···O15 2.22 Å", "delta_e_kj_per_mol": 0.0}
{"conformer": "2", "shape": "C8-C9-C10-N11 -55°; C9-C10-N11-H40 -73°; C9-C12-C13-C14 -169°; C12-C13-C14-O15 -3°; C13-C14-C16-C17 2°; hydrogen bond N21-H···O15 2.30 Å", "delta_e_kj_per_mol": 2.7}
{"conformer": "3", "shape": "C8-C9-C10-N11 170°; C9-C10-N11-H40 64°; C9-C12-C13-C14 -179°; C12-C13-C14-O15 -115°; C13-C14-C16-C17 11°; N6 on C7 equatorial; C2 on C8 equatorial; C10 on C9 equatorial; C13 on C12 axial; F23 on C22 axial", "delta_e_kj_per_mol": 3.4}
{"conformer": "4", "shape": "C8-C9-C10-N11 -92°; C9-C10-N11-H40 -179°; C9-C12-C13-C14 -170°; C12-C13-C14-O15 -3°; C13-C14-C16-C17 1°; N6 on C7 equatorial; C2 on C8 equatorial; C10 on C9 equatorial; C13 on C12 axial; F23 on C22 axial; hydrogen bond N21-H···O15 2.29 Å", "delta_e_kj_per_mol": 5.1}
{"conformer": "5", "shape": "C8-C9-C10-N11 -170°; C9-C10-N11-H40 162°; C9-C12-C13-C14 -92°; C12-C13-C14-O15 -16°; C13-C14-C16-C17 176°; N6 on C7 equatorial; C2 on C8 equatorial; C10 on C9 equatorial; C13 on C12 axial; F23 on C22 axial; hydrogen bond N11-H···O15 2.07 Å", "delta_e_kj_per_mol": 6.5}

## C[C@H]1CCCN[C@H]2[C@H]1[C@@H](CN)[C@@H](CC(=O)c1cncs1)N[C@@H]2F

{"conformer": "1", "shape": "C8-C9-C10-N11 -168°; C9-C10-N11-H40 -78°; C9-C12-C13-C14 -90°; C12-C13-C14-O15 -19°; C13-C14-C16-C17 -2°; N6 on C7 equatorial; C2 on C8 equatorial; C10 on C9 equatorial; C13 on C12 axial; F23 on C22 equatorial; hydrogen bond N11-H···O15 2.10 Å", "delta_e_kj_per_mol": 0.0}
{"conformer": "2", "shape": "C8-C9-C10-N11 -161°; C9-C10-N11-H40 180°; C9-C12-C13-C14 -62°; C12-C13-C14-O15 -18°; C13-C14-C16-C17 172°", "delta_e_kj_per_mol": 1.3}
{"conformer": "3", "shape": "C8-C9-C10-N11 178°; C9-C10-N11-H40 79°; C9-C12-C13-C14 -92°; C12-C13-C14-O15 115°; C13-C14-C16-C17 -5°; N6 on C7 equatorial; C2 on C8 equatorial; C10 on C9 equatorial; C13 on C12 axial; F23 on C22 equatorial", "delta_e_kj_per_mol": 3.8}
{"conformer": "4", "shape": "C8-C9-C10-N11 -170°; C9-C10-N11-H40 -63°; C9-C12-C13-C14 -93°; C12-C13-C14-O15 -18°; C13-C14-C16-C17 -1°; N6 on C7 equatorial; C2 on C8 equatorial; C10 on C9 equatorial; C13 on C12 axial; F23 on C22 equatorial; hydrogen bond N11-H···O15 2.13 Å", "delta_e_kj_per_mol": 4.1}
{"conformer": "5", "shape": "C8-C9-C10-N11 67°; C9-C10-N11-H40 167°; C9-C12-C13-C14 -175°; C12-C13-C14-O15 -111°; C13-C14-C16-C17 10°", "delta_e_kj_per_mol": 5.8}

## C[C@H]1CCCN[C@H]2[C@@H]1[C@@H](CN)[C@H](CC(=O)c1cncs1)N[C@H]2F

{"conformer": "1", "shape": "C8-C9-C10-N11 -170°; C9-C10-N11-H40 -172°; C9-C12-C13-C14 67°; C12-C13-C14-O15 -96°; C13-C14-C16-C17 5°", "delta_e_kj_per_mol": 0.0}
{"conformer": "2", "shape": "C8-C9-C10-N11 60°; C9-C10-N11-H40 63°; C9-C12-C13-C14 175°; C12-C13-C14-O15 3°; C13-C14-C16-C17 0°; hydrogen bond N11-H···N6 2.21 Å; hydrogen bond N21-H···O15 2.18 Å", "delta_e_kj_per_mol": 2.1}
{"conformer": "3", "shape": "C8-C9-C10-N11 -167°; C9-C10-N11-H40 -167°; C9-C12-C13-C14 178°; C12-C13-C14-O15 0°; C13-C14-C16-C17 -180°; hydrogen bond N21-H···O15 2.20 Å", "delta_e_kj_per_mol": 2.4}
{"conformer": "4", "shape": "C8-C9-C10-N11 -94°; C9-C10-N11-H40 -72°; C9-C12-C13-C14 178°; C12-C13-C14-O15 -3°; C13-C14-C16-C17 0°; hydrogen bond N21-H···O15 2.24 Å", "delta_e_kj_per_mol": 4.7}
{"conformer": "5", "shape": "C8-C9-C10-N11 -161°; C9-C10-N11-H40 -168°; C9-C12-C13-C14 60°; C12-C13-C14-O15 -98°; C13-C14-C16-C17 4°; N6 on C7 axial; C2 on C8 equatorial; C10 on C9 axial; C13 on C12 axial; F23 on C22 equatorial", "delta_e_kj_per_mol": 9.7}

## C[C@H]1CCCN[C@H]2[C@@H]1[C@@H](CN)[C@H](CC(=O)c1cncs1)N[C@@H]2F

{"conformer": "1", "shape": "C8-C9-C10-N11 -159°; C9-C10-N11-H40 63°; C9-C12-C13-C14 -59°; C12-C13-C14-O15 -14°; C13-C14-C16-C17 -1°; N6 on C7 equatorial; C2 on C8 axial; C10 on C9 equatorial; C13 on C12 equatorial; F23 on C22 equatorial; hydrogen bond N21-H···O15 2.25 Å", "delta_e_kj_per_mol": 0.0}
{"conformer": "2", "shape": "C8-C9-C10-N11 -87°; C9-C10-N11-H40 -69°; C9-C12-C13-C14 -64°; C12-C13-C14-O15 -13°; C13-C14-C16-C17 -1°; hydrogen bond N21-H···O15 2.24 Å", "delta_e_kj_per_mol": 8.6}
{"conformer": "3", "shape": "C8-C9-C10-N11 -145°; C9-C10-N11-H40 -51°; C9-C12-C13-C14 172°; C12-C13-C14-O15 90°; C13-C14-C16-C17 -3°; N6 on C7 equatorial; C2 on C8 axial; C10 on C9 equatorial; C13 on C12 equatorial; F23 on C22 equatorial", "delta_e_kj_per_mol": 15.0}
{"conformer": "4", "shape": "C8-C9-C10-N11 -161°; C9-C10-N11-H40 -179°; C9-C12-C13-C14 -57°; C12-C13-C14-O15 -17°; C13-C14-C16-C17 171°; N6 on C7 equatorial; C2 on C8 axial; C10 on C9 equatorial; C13 on C12 equatorial; F23 on C22 equatorial; hydrogen bond N21-H···O15 2.26 Å", "delta_e_kj_per_mol": 16.6}
{"conformer": "5", "shape": "C8-C9-C10-N11 74°; C9-C10-N11-H40 -48°; C9-C12-C13-C14 -171°; C12-C13-C14-O15 116°; C13-C14-C16-C17 173°; hydrogen bond N11-H···N6 2.23 Å", "delta_e_kj_per_mol": 17.8}

## C[P@](CC(N)=O)c1cc(OC(F)(F)F)c(C(=O)OCCl)c(Br)n1

{"conformer": "1", "shape": "C1-P2-C3-C4 -47°; P2-C3-C4-N5 -101°; C3-C4-N5-H29 173°; C1-P2-C7-C8 -34°; C8-C9-O10-C11 -4°", "delta_e_kj_per_mol": 0.0}
{"conformer": "2", "shape": "C1-P2-C3-C4 -49°; P2-C3-C4-N5 -100°; C3-C4-N5-H29 172°; C1-P2-C7-C8 -31°; C8-C9-O10-C11 0°", "delta_e_kj_per_mol": 0.4}
{"conformer": "3", "shape": "C1-P2-C3-C4 -52°; P2-C3-C4-N5 -103°; C3-C4-N5-H29 14°; C1-P2-C7-C8 -29°; C8-C9-O10-C11 -1°", "delta_e_kj_per_mol": 0.4}
{"conformer": "4", "shape": "C1-P2-C3-C4 -44°; P2-C3-C4-N5 -97°; C3-C4-N5-H29 174°; C1-P2-C7-C8 -36°; C8-C9-O10-C11 1°", "delta_e_kj_per_mol": 6.5}
{"conformer": "5", "shape": "C1-P2-C3-C4 -43°; P2-C3-C4-N5 -98°; C3-C4-N5-H29 11°; C1-P2-C7-C8 -40°; C8-C9-O10-C11 -2°", "delta_e_kj_per_mol": 6.6}

## N#C[C@H]1CC[C@H](F)[C@H](OC(F)(F)F)C1

{"conformer": "1", "shape": "C6-C8-O9-C10 104°; C8-O9-C10-F11 63°; C2 on C3 axial; F7 on C6 axial; O9 on C8 equatorial", "delta_e_kj_per_mol": 0.0}
{"conformer": "2", "shape": "C6-C8-O9-C10 126°; C8-O9-C10-F11 58°; C2 on C3 axial; F7 on C6 axial; O9 on C8 equatorial", "delta_e_kj_per_mol": 0.3}
{"conformer": "3", "shape": "C6-C8-O9-C10 132°; C8-O9-C10-F11 58°; C2 on C3 equatorial; F7 on C6 equatorial; O9 on C8 axial", "delta_e_kj_per_mol": 2.4}
{"conformer": "4", "shape": "C6-C8-O9-C10 79°; C8-O9-C10-F11 -92°; C2 on C3 equatorial; F7 on C6 equatorial; O9 on C8 axial", "delta_e_kj_per_mol": 10.0}
{"conformer": "5", "shape": "C6-C8-O9-C10 -51°; C8-O9-C10-F11 -169°; C2 on C3 axial; F7 on C6 axial; O9 on C8 equatorial", "delta_e_kj_per_mol": 15.6}